Tautomeric equilibria, computed (gas phase, 298.15 K, ±1.9 kJ/mol)

tautomer A: tautomer B; ΔH (A to B) (kJ/mol); ΔG (A to B) (kJ/mol)
C=C(O)CCCCC(C)(C)C: CC(=O)CCCCC(C)(C)C; -50.0; -54.2
CC(O)=CCCCC(C)(C)C: CC(=O)CCCCC(C)(C)C; -43.2; -45.7
CC(=O)CCCC=C(C)O: CC(=O)CCCCC(C)=O; -53.0; -50.7
C=C(O)CCCC=C(C)O: CC(=O)CCCCC(C)=O; -93.5; -94.6
CC(O)=CCCC=C(C)O: CC(=O)CCCCC(C)=O; -87.5; -88.6
C=C(O)CCCCC(=C)O: CC(=O)CCCCC(C)=O; -111.1; -112.4
CC(O)=CCCCC(C)C: CC(=O)CCCCC(C)C; -46.8; -50.1
C=C(O)CCCCC(C)C: CC(=O)CCCCC(C)C; -51.5; -54.7
CC(O)=CCCCC(F)(F)F: CC(=O)CCCCC(F)(F)F; -42.0; -47.0
C=C(O)CCCCC(F)(F)F: CC(=O)CCCCC(F)(F)F; -49.9; -54.2